Proton affinities, computed (gas phase, 298.15 K, machine-learned potential, ±0.6 kcal/mol)

**C#CCCN(C=O)Cc1ccc(N)cc1**

ion formed: atom; proton affinity (kcal/mol)
C#CCCN(C=[OH+])Cc1ccc(N)cc1: O; 221.8
C#CCCN(C=O)Cc1ccc([NH3+])cc1: N; 212.0

**C#Cc1cc(S)on1**

C#Cc1cc(S)o[nH+]1: N; 206.0
C#Cc1cc([SH2+])on1: S; 171.1

**CC=C(CN)c1nnnc(C(C)C)c1C(=O)OC**

CC=C(CN)c1[nH+]nnc(C(C)C)c1C(=O)OC: N; 232.2
CC=C(C[NH3+])c1nnnc(C(C)C)c1C(=O)OC: N; 231.5
CC=C(CN)c1n[nH+]nc(C(C)C)c1C(=O)OC: N; 224.6
CC=C(CN)c1nn[nH+]c(C(C)C)c1C(=O)OC: N; 224.5

**C#CCN=CC=C**

C#CC[NH+]=CC=C: N; 222.2

**CC(=O)Cc1ccnc(CC(=O)O)n1**

CC(=O)Cc1ccnc(CC(=O)O)[nH+]1: N; 228.0
CC(=O)Cc1cc[nH+]c(CC(=O)O)n1: N; 227.2

**COc1ccc(C(CO)CCl)cc1**

COc1ccc(C(C[OH2+])CCl)cc1: O; 199.4
C[OH+]c1ccc(C(CO)CCl)cc1: O; 189.3

**CC(=O)Nc1cccc(C(F)(F)F)n1**

CC(=[OH+])Nc1cccc(C(F)(F)F)n1: O; 204.6